**Reaction enthalpies from bond strengths, computed (gas phase, 298.15 K, bond dissociation enthalpies in kcal/mol, ±0.6 kcal/mol)**

CC(=O)NCOC(=O)C(N)C(N)=O + C → COC(=O)C(N)C(N)=O + CNC(C)=O; broken O-C in CC(=O)NCOC(=O)C(N)C(N)=O 88.5, C-H in C 104.7; formed O-C in COC(=O)C(N)C(N)=O 88.9, C-H in CNC(C)=O 93.7; ΔH 193.2 - 182.6 = 10.6 kcal/mol